**Calculated proton affinities (isolated molecules, 298.15 K, ±0.4 kcal/mol)**

COCC(O)C(=O)CO:

ion formed: atom | proton affinity (kcal/mol)
C[OH+]CC(O)C(=O)CO: O | 202.0
COCC(O)C(=O)C[OH2+]: O | 201.4
COCC(O)C(=[OH+])CO: O | 200.4
COCC([OH2+])C(=O)CO: O | 198.8

CC(O)B(O)O:

CC([OH2+])B(O)O: O | 194.5
CC(O)B(O)[OH2+]: O | 186.7

CC(C)(CC=O)C(N)=O:

CC(C)(CC=O)C(N)=[OH+]: O | 220.0

NCP(=O)(O)O:

[NH3+]CP(=O)(O)O: N | 213.7
NCP(O)(O)=[OH+]: O | 208.3